# Isomers, calculated (isolated molecules, 298.15 K)

## C11H16N2O2S (±3 kJ/mol)

isomer: ΔH relative to the lowest isomer listed (kJ/mol)
C=Cc1cccc(S(=O)(=O)NCN(C)C)c1: 60
C=Cc1cc(S(C)(=O)=O)nc(C(C)(C)C)n1: 0
C=CCNS(=O)(=O)c1cccc(N(C)C)c1: 69

## C7H17N3 (±1.9 kJ/mol)

NC[C@]1(N)CCCNCC1: 0
CN1CCN(N(C)C)CC1: 145
CN(C)C1CCN(N)CC1: 110

## C16H25N3O4S (±1.4 kJ/mol)

C=Cc1nonc1OC[C@]1(S(N)(=O)=O)C[C@@H](C=C)CCCC[C@H]1C: 0
C=Cc1nonc1OC[C@]1(S(N)(=O)=O)C[C@H](C=C)CCCC[C@@H]1C: 11
C=Cc1nonc1OC[C@]1(S(N)(=O)=O)C[C@@H](C=C)CCCC[C@@H]1C: 16
C=Cc1nonc1OC[C@]1(S(N)(=O)=O)C[C@H](C=C)CCCC[C@H]1C: 17

## C14H24F2N2O3S (±1.3 kJ/mol)

CS[C@H]1CCC[C@]2(C(F)F)[C@H]1OC[C@@H]2O[C@H]1OCC[C@@H]1NN: 3
CS[C@H]1CCC[C@]2(C(F)F)[C@H](O[C@@H]3OCC[C@@H]3NN)CO[C@H]12: 14
CS[C@H]1CCC[C@]2(C(F)F)[C@@H](O[C@@H]3OCC[C@@H]3NN)CO[C@H]12: 0
CS[C@H]1CCC[C@]2(C(F)F)[C@H](O[C@H]3OCC[C@H]3NN)CO[C@H]12: 0

## C12H16BrClFN3O3S (±1.3 kJ/mol)

CCOCO[C@H]1N[C@@](Br)(/N=C/c2sc(O)nc2CF)C[C@H]1Cl: 0
CCOCO[C@H]1N[C@](Br)(/N=C/c2sc(O)nc2CF)C[C@H]1Cl: 15
CCOCO[C@H]1N[C@@](Br)(/N=C/c2sc(O)nc2CF)C[C@@H]1Cl: 1
CCOCO[C@H]1N[C@](Br)(/N=C\c2sc(O)nc2CF)C[C@@H]1Cl: 28

## C7H14N2O3 (±2 kJ/mol)

COCCN(C=O)CNC(C)=O: 0
CN(C)COC(=N)CCC(=O)O: 13